**Computed electron affinities of radicals (isolated molecules, 298.15 K, from a machine-learned potential, ±0.5 kcal/mol)**

radical	anion	electron affinity (kcal/mol)
C1CC2OCCC2C[N]1	C1CC2OCCC2C[N-]1	22.1
C1CC2OCCC2[N]1	C1CC2OCCC2[N-]1	22.1